Deprotonation enthalpy by substituent, computed (isolated molecules, 298.15 K, ±1.9 kJ/mol)

{"substituent": "methylsulfonyl", "molecule": "CS(=O)(=O)c1ccc(F)[nH]1", "product": "CS(=O)(=O)c1ccc(F)[n-]1", "deprotonation_enthalpy_kj_per_mol": 1372}
{"substituent": "formyl", "molecule": "O=Cc1ccc(F)[nH]1", "product": "O=Cc1ccc(F)[n-]1", "deprotonation_enthalpy_kj_per_mol": 1398}
{"substituent": "acetoxy", "molecule": "CC(=O)Oc1ccc(F)[nH]1", "product": "CC(=O)Oc1ccc(F)[n-]1", "deprotonation_enthalpy_kj_per_mol": 1405}
{"substituent": "carboxy", "molecule": "O=C(O)c1ccc(F)[nH]1", "product": "O=C(O)c1ccc(F)[n-]1", "deprotonation_enthalpy_kj_per_mol": 1409}
{"substituent": "acetamido", "molecule": "CC(=O)Nc1ccc(F)[nH]1", "product": "CC(=O)Nc1ccc(F)[n-]1", "deprotonation_enthalpy_kj_per_mol": 1420}
{"substituent": "dimethylphosphino", "molecule": "CP(C)c1ccc(F)[nH]1", "product": "CP(C)c1ccc(F)[n-]1", "deprotonation_enthalpy_kj_per_mol": 1424}
{"substituent": "hydroxymethyl", "molecule": "OCc1ccc(F)[nH]1", "product": "OCc1ccc(F)[n-]1", "deprotonation_enthalpy_kj_per_mol": 1429}
{"substituent": "methoxy", "molecule": "COc1ccc(F)[nH]1", "product": "COc1ccc(F)[n-]1", "deprotonation_enthalpy_kj_per_mol": 1443}
{"substituent": "allyl", "molecule": "C=CCc1ccc(F)[nH]1", "product": "C=CCc1ccc(F)[n-]1", "deprotonation_enthalpy_kj_per_mol": 1450}
{"substituent": "ethyl", "molecule": "CCc1ccc(F)[nH]1", "product": "CCc1ccc(F)[n-]1", "deprotonation_enthalpy_kj_per_mol": 1454}
{"substituent": "H", "molecule": "Fc1ccc[nH]1", "product": "Fc1ccc[n-]1", "deprotonation_enthalpy_kj_per_mol": 1458}